Computed acidities (gas phase, 298.15 K, ±2 kJ/mol)

CC(C)(C)COC(=O)C(O)C(F)(F)F:

{"ion_formed": "CC(C)(C)COC(=O)C([O-])C(F)(F)F", "atom": "O", "deprotonation_enthalpy_kj_per_mol": 1474}
{"ion_formed": "CC(C)(C)COC(=O)[C-](O)C(F)(F)F", "atom": "C", "deprotonation_enthalpy_kj_per_mol": 1480}

CC(C)(C)COC(=O)C(O)C1CC1:

{"ion_formed": "CC(C)(C)COC(=O)C([O-])C1CC1", "atom": "O", "deprotonation_enthalpy_kj_per_mol": 1522}
{"ion_formed": "CC(C)(C)COC(=O)[C-](O)C1CC1", "atom": "C", "deprotonation_enthalpy_kj_per_mol": 1542}